Enthalpies of isomers, calculated (isolated molecules, 298.15 K, machine-learned potential, ±0.6 kcal/mol):

**C14H21N**

isomer: relative enthalpy (kcal/mol)
- CC(C)(C)c1cc2c(cn1)CCCCC2: 0.0
- C[C@@H](c1ccccc1)[C@H]1CCCCNC1: 17.8
- C=Cc1cccc(C(C)(C)CN(C)C)c1: 33.3

**C11H16O2**

- C=CC/C=C\OCC(=C)CC(C)=O: 0.0
- OOCCCCCc1ccccc1: 11.5